Enthalpies of homolysis, calculated (gas phase, 298.15 K, ±3 kJ/mol):

C#Cc1nn(C)nc1S:

bond  radicals formed           enthalpy of homolysis (kJ/mol)
C-C   [C]#C + Cn1n[c]c(S)n1     616
C-N   C#CC1=N[N]N=C1S + [CH3]   370
C-S   C#Cc1[c]nn(C)n1 + [SH]    399
C-H   [C]#Cc1nn(C)nc1S + [H]    538
C-H   C#Cc1nn([CH2])nc1S + [H]  393
S-H   C#Cc1nn(C)nc1[S] + [H]    340

C#Cc1nn[nH]c1OCCC(C)(C)C:

bond  radicals formed                      enthalpy of homolysis (kJ/mol)
C-C   [C]#C + CC(C)(C)CCOc1[c]nn[nH]1      612
C-O   C#Cc1[c][nH]nn1 + CC(C)(C)CC[O]      459
C-O   C#Cc1nn[nH]c1[O] + [CH2]CC(C)(C)C    242
C-C   C#Cc1nn[nH]c1O[CH2] + [CH2]C(C)(C)C  379
C-C   C#Cc1nn[nH]c1OC[CH2] + C[C](C)C      364
C-C   C#Cc1nn[nH]c1OCC[C](C)C + [CH3]      363
C-H   [C]#Cc1nn[nH]c1OCCC(C)(C)C + [H]     524
N-H   C#CC1=C(OCCC(C)(C)C)[N]N=N1 + [H]    385
C-H   C#Cc1nn[nH]c1O[CH]CC(C)(C)C + [H]    408
C-H   C#Cc1nn[nH]c1OC[CH]C(C)(C)C + [H]    421
C-H   C#Cc1nn[nH]c1OCCC([CH2])(C)C + [H]   427

C#Cc1nnc(C(F)(F)F)[nH]1:

bond  radicals formed                  enthalpy of homolysis (kJ/mol)
C-C   [C]#C + FC(F)(F)c1nn[c][nH]1     604
C-C   C#Cc1nn[c][nH]1 + F[C](F)F       465
C-F   C#Cc1nnc([C](F)F)[nH]1 + [F]     526
C-H   [C]#Cc1nnc(C(F)(F)F)[nH]1 + [H]  556
N-H   C#CC1=NN=C(C(F)(F)F)[N]1 + [H]   422

C#Cc1nnc(CNC(C)=O)nc1NC(=O)CC#N:

bond  radicals formed                            enthalpy of homolysis (kJ/mol)
C-C   [C]#C + CC(=O)NCc1nn[c]c(NC(=O)CC#N)n1     562
C-C   C#Cc1nn[c]nc1NC(=O)CC#N + [CH2]NC(C)=O     414
C-N   C#Cc1nnc([CH2])nc1NC(=O)CC#N + CC([NH])=O  358
C-N   C#Cc1nnc(C[NH])nc1NC(=O)CC#N + C[C]=O      406
C-C   C#Cc1nnc(CN[C]=O)nc1NC(=O)CC#N + [CH3]     366
C-N   C#Cc1[c]nc(CNC(C)=O)nn1 + N#CCC([NH])=O    462
C-N   C#Cc1nnc(CNC(C)=O)nc1[NH] + N#CC[C]=O      384
C-C   C#Cc1nnc(CNC(C)=O)nc1N[C]=O + [CH2]C#N     332
C-C   C#Cc1nnc(CNC(C)=O)nc1NC([CH2])=O + [C]#N   468
C-H   [C]#Cc1nnc(CNC(C)=O)nc1NC(=O)CC#N + [H]    557
C-H   C#Cc1nnc([CH]NC(C)=O)nc1NC(=O)CC#N + [H]   328
N-H   C#Cc1nnc(C[N]C(C)=O)nc1NC(=O)CC#N + [H]    456
C-H   C#Cc1nnc(CNC([CH2])=O)nc1NC(=O)CC#N + [H]  411
N-H   C#Cc1nnc(CNC(C)=O)nc1[N]C(=O)CC#N + [H]    432
C-H   C#Cc1nnc(CNC(C)=O)nc1NC(=O)[CH]C#N + [H]   377

C#Cc1nnc(Cl)n1C(C)c1nccn1CN:

bond  radicals formed                         enthalpy of homolysis (kJ/mol)
C-C   [C]#C + CC(c1nccn1CN)n1[c]nnc1Cl        603
C-Cl  C#Cc1nn[c]n1C(C)c1nccn1CN + [Cl]        415
C-N   C#CC1=NN=C(Cl)[N]1 + C[CH]c1nccn1CN     295
C-C   C#Cc1nnc(Cl)n1[CH]c1nccn1CN + [CH3]     339
C-C   C#Cc1nnc(Cl)n1[CH]C + NCn1[c]ncc1       443
C-N   C#Cc1nnc(Cl)n1C(C)C1=NC=C[N]1 + [CH2]N  325
C-N   C#Cc1nnc(Cl)n1C(C)c1nccn1[CH2] + [NH2]  352
C-H   [C]#Cc1nnc(Cl)n1C(C)c1nccn1CN + [H]     545
C-H   C#Cc1nnc(Cl)n1[C](C)c1nccn1CN + [H]     366
C-H   C#Cc1nnc(Cl)n1C([CH2])c1nccn1CN + [H]   433
C-H   C#Cc1nnc(Cl)n1C(C)c1n[c]cn1CN + [H]     491
C-H   C#Cc1nnc(Cl)n1C(C)c1nc[c]n1CN + [H]     501
C-H   C#Cc1nnc(Cl)n1C(C)c1nccn1[CH]N + [H]    387
N-H   C#Cc1nnc(Cl)n1C(C)c1nccn1C[NH] + [H]    431

C#Cc1nnc(O)s1:

bond  radicals formed        enthalpy of homolysis (kJ/mol)
C-C   [C]#C + Oc1nn[c]s1     577
C-O   C#Cc1nn[c]s1 + [OH]    478
C-H   [C]#Cc1nnc(O)s1 + [H]  551
O-H   C#Cc1nnc([O])s1 + [H]  348

C#Cc1nnc2noc([Si](C)(C)C)c2c1C=C:

bond  radicals formed                              enthalpy of homolysis (kJ/mol)
C-C   [C]#C + C=Cc1[c]nnc2noc([Si](C)(C)C)c12      567
C-Si  C#Cc1nnc2no[c]c2c1C=C + C[Si](C)C            462
C-Si  C#Cc1nnc2noc([Si](C)C)c2c1C=C + [CH3]        381
C-C   C#Cc1[c]c2c([Si](C)(C)C)onc2nn1 + [CH]=C     475
C-H   [C]#Cc1nnc2noc([Si](C)(C)C)c2c1C=C + [H]     546
C-H   C#Cc1nnc2noc([Si]([CH2])(C)C)c2c1C=C + [H]   424
C-H   C#Cc1nnc2noc([Si](C)(C)C)c2c1[C]=C + [H]     395
C-H   [CH]=Cc1c(C#C)nnc2noc([Si](C)(C)C)c12 + [H]  467

C#Cc1nncc(C(C)C)c1C(=O)Oc1cnc(Br)nc1:

bond  radicals formed                                 enthalpy of homolysis (kJ/mol)
C-C   [C]#C + CC(C)c1cnn[c]c1C(=O)Oc1cnc(Br)nc1       555
C-C   C#Cc1nnc[c]c1C(=O)Oc1cnc(Br)nc1 + C[CH]C        429
C-C   C#Cc1nncc([CH]C)c1C(=O)Oc1cnc(Br)nc1 + [CH3]    322
C-C   C#Cc1[c]c(C(C)C)cnn1 + O=[C]Oc1cnc(Br)nc1       421
C-O   C#Cc1nncc(C(C)C)c1[C]=O + [O]c1cnc(Br)nc1       315
C-O   C#Cc1nncc(C(C)C)c1C([O])=O + Brc1nc[c]cn1       423
C-Br  C#Cc1nncc(C(C)C)c1C(=O)Oc1cn[c]nc1 + [Br]       326
C-H   [C]#Cc1nncc(C(C)C)c1C(=O)Oc1cnc(Br)nc1 + [H]    560
C-H   C#Cc1nn[c]c(C(C)C)c1C(=O)Oc1cnc(Br)nc1 + [H]    453
C-H   C#Cc1nncc([C](C)C)c1C(=O)Oc1cnc(Br)nc1 + [H]    370
C-H   C#Cc1nncc(C([CH2])C)c1C(=O)Oc1cnc(Br)nc1 + [H]  424
C-H   C#Cc1nncc(C(C)C)c1C(=O)Oc1[c]nc(Br)nc1 + [H]    453